# Calculated conformers (isolated molecules, atoms numbered as in the SMILES, hydrogens last, ±0.4 kJ/mol)

## CO/C(=C/CC(C)=O)C1CC1

{"conformer": "1", "shape": "C1-O2-C3-C4 0°; C3-C4-C5-C6 -76°; C4-C5-C6-C7 -69°; O2-C3-C9-C10 -33°", "energy_above_the_lowest_kj_per_mol": 0.00}
{"conformer": "2", "shape": "C1-O2-C3-C4 -1°; C3-C4-C5-C6 -101°; C4-C5-C6-C7 80°; O2-C3-C9-C10 -38°", "energy_above_the_lowest_kj_per_mol": 0.26}
{"conformer": "3", "shape": "C1-O2-C3-C4 1°; C3-C4-C5-C6 108°; C4-C5-C6-C7 -80°; O2-C3-C9-C10 -116°", "energy_above_the_lowest_kj_per_mol": 7.87}
{"conformer": "4", "shape": "C1-O2-C3-C4 -3°; C3-C4-C5-C6 -134°; C4-C5-C6-C7 171°; O2-C3-C9-C10 58°", "energy_above_the_lowest_kj_per_mol": 8.62}
{"conformer": "5", "shape": "C1-O2-C3-C4 1°; C3-C4-C5-C6 -107°; C4-C5-C6-C7 -57°; O2-C3-C9-C10 -131°", "energy_above_the_lowest_kj_per_mol": 9.20}

## C=CC/N=C/C=C\C#CC

{"conformer": "1", "shape": "C1-C2-C3-N4 -127°; C2-C3-N4-C5 121°; N4-C5-C6-C7 -180°", "energy_above_the_lowest_kj_per_mol": 0.00}
{"conformer": "2", "shape": "C1-C2-C3-N4 -5°; C2-C3-N4-C5 118°; N4-C5-C6-C7 179°", "energy_above_the_lowest_kj_per_mol": 0.15}
{"conformer": "3", "shape": "C1-C2-C3-N4 -122°; C2-C3-N4-C5 -116°; N4-C5-C6-C7 -180°", "energy_above_the_lowest_kj_per_mol": 2.49}
{"conformer": "4", "shape": "C1-C2-C3-N4 -123°; C2-C3-N4-C5 -117°; N4-C5-C6-C7 -180°", "energy_above_the_lowest_kj_per_mol": 2.49}
{"conformer": "5", "shape": "C1-C2-C3-N4 0°; C2-C3-N4-C5 -179°; N4-C5-C6-C7 179°", "energy_above_the_lowest_kj_per_mol": 6.90}

## C[C@]12CCOC[C@H]1CC[C@H](B(O)O)C2

{"conformer": "1", "shape": "C9-C10-B11-O12 1°; C10-B11-O12-H30 -180°; C10-B11-O13-H31 -180°; C1 on C2 axial; C14 on C2 equatorial; C8 on C7 axial; C1 on C2 equatorial; C3 on C2 axial; C6 on C7 equatorial; B11 on C10 equatorial", "energy_above_the_lowest_kj_per_mol": 0.00}
{"conformer": "2", "shape": "C9-C10-B11-O12 -64°; C10-B11-O12-H30 179°; C10-B11-O13-H31 -179°; C1 on C2 axial; C14 on C2 equatorial; C8 on C7 axial; C1 on C2 equatorial; C3 on C2 axial; C6 on C7 equatorial; B11 on C10 equatorial", "energy_above_the_lowest_kj_per_mol": 0.69}
{"conformer": "3", "shape": "C9-C10-B11-O12 1°; C10-B11-O12-H30 0°; C10-B11-O13-H31 1°", "energy_above_the_lowest_kj_per_mol": 18.97}
{"conformer": "4", "shape": "C9-C10-B11-O12 175°; C10-B11-O12-H30 -178°; C10-B11-O13-H31 177°", "energy_above_the_lowest_kj_per_mol": 25.23}

## C[C@]12CCOC[C@H]1CC[C@@H](B(O)O)C2

{"conformer": "1", "shape": "C9-C10-B11-O12 176°; C10-B11-O12-H30 179°; C10-B11-O13-H31 1°", "energy_above_the_lowest_kj_per_mol": 0.00}
{"conformer": "2", "shape": "C9-C10-B11-O12 -9°; C10-B11-O12-H30 3°; C10-B11-O13-H31 176°", "energy_above_the_lowest_kj_per_mol": 8.15}
{"conformer": "3", "shape": "C9-C10-B11-O12 -145°; C10-B11-O12-H30 4°; C10-B11-O13-H31 -4°", "energy_above_the_lowest_kj_per_mol": 11.28}
{"conformer": "4", "shape": "C9-C10-B11-O12 16°; C10-B11-O12-H30 178°; C10-B11-O13-H31 -177°", "energy_above_the_lowest_kj_per_mol": 12.66}
{"conformer": "5", "shape": "C9-C10-B11-O12 -3°; C10-B11-O12-H30 -179°; C10-B11-O13-H31 180°", "energy_above_the_lowest_kj_per_mol": 12.81}